## Calculated bonds broken and formed (isolated molecules, 298.15 K, bond dissociation enthalpies in kcal/mol, machine-learned potential, ±0.5 kcal/mol)

OCCC1CCNN1 + CCl -> CCC1CCNN1 + OCCl: ΔH 0.2 kcal/mol
  broken: C-C in OCCC1CCNN1 89.8, C-Cl in CCl 83.6
  formed: C-C in CCC1CCNN1 90.0, C-Cl in OCCl 83.2

OCCC1CCOCC1 + Cl -> ClCCC1CCOCC1 + O: ΔH -7.8 kcal/mol
  broken: C-O in OCCC1CCOCC1 93.1, Cl-H in Cl 103.0
  formed: C-Cl in ClCCC1CCOCC1 85.3, O-H in O 118.6

OCCC1CCS1 + CCl -> CC1CCS1 + OCCCl: ΔH -1.9 kcal/mol
  broken: C-C in OCCC1CCS1 85.3, C-Cl in CCl 83.6
  formed: C-C in CC1CCS1 84.8, C-Cl in OCCCl 86.0